# Geometry, calculated (gas phase, Å, at the energy minimum)

30
C11H16O2Si
O -3.3723 1.9284 2.9732
H -1.7429 -2.2098 -1.3028
C 0.5687 -0.5584 -2.8470
H 2.2891 1.1905 -1.1970
C 0.0491 0.1560 0.1049
O -3.7730 -0.0080 1.9265
H 2.9434 0.7122 0.3616
H 2.6332 2.4125 0.0251
C 2.1949 -1.9571 -0.6655
H -1.8806 -0.7365 0.4880
H 2.3348 -2.8828 -1.2269
H 1.3042 0.2344 -2.9827
C -0.7574 -2.5621 -0.9964
C 2.2578 1.4031 -0.1298
H 3.0242 -1.2948 -0.9102
H -0.4790 -3.3809 -1.6621
C -0.8607 2.1559 1.8791
H -4.2625 1.7212 3.2822
Si 0.5323 -1.2154 -1.0959
H 1.0333 3.0859 1.5340
C 0.3990 2.2401 1.3027
H 2.2577 -2.2009 0.3959
H -1.2110 2.9235 2.5525
C -3.0284 0.9137 2.1504
H -0.8444 -2.9674 0.0123
C 0.8679 1.2602 0.4279
H 0.8167 -1.3616 -3.5434
H -0.4064 -0.1602 -3.1302
C -1.6732 1.0692 1.5761
C -1.2142 0.0887 0.6974
SMILES: Cc1ccc(C(=O)O)cc1[Si](C)(C)C

36
C16H18N2
H -1.5219 -1.3403 -3.6057
H -0.6985 -2.7596 -5.4558
C 0.2905 -1.5272 -2.4595
C -0.1677 -0.6695 -1.3112
H 0.7082 1.1462 -2.0861
C -1.9372 2.8852 3.5660
C -0.5298 -1.7694 -3.5567
C 0.5294 1.7818 3.5527
H 0.6936 2.7762 5.4503
H 0.7982 -1.8243 0.2276
H -2.9208 3.3363 3.5955
H 1.1945 0.3482 1.5351
C 0.7022 0.5805 -1.1531
H 1.7350 0.2749 -0.9614
H 0.8495 2.3317 0.1054
H -1.7278 -0.2815 0.9739
H 1.5270 1.3653 3.5984
H -0.6867 -1.1489 2.0881
C -0.2911 1.5299 2.4579
C 0.0619 2.5755 4.5943
H 2.2499 -1.9751 -1.6631
H -1.1883 -0.3391 -1.5331
C -0.2061 -1.4529 0.0038
H -0.8487 -2.3277 -0.1072
C 0.1726 0.6731 1.3111
C 1.9257 -2.8981 -3.5644
N -1.1518 3.1285 4.6196
C 1.5544 -2.1162 -2.4793
H 2.9042 -3.3607 -3.5904
H -2.2573 1.9569 1.6665
C -0.0675 -2.5671 -4.5975
N 1.1401 -3.1333 -4.6198
C 0.2106 1.4540 -0.0052
C -0.6917 -0.5815 1.1560
H -0.7945 1.8211 -0.2329
C -1.5605 2.1070 2.4801
SMILES: c1cc([C@@H]2CC[C@@H](c3ccncc3)CC2)ccn1

20
C7H12O
H -1.4530 -0.9238 -1.1006
H 2.6121 -2.4583 -1.1227
H 2.0433 -1.2770 0.9969
H -1.3888 2.3755 1.3686
O 2.2070 -0.3815 -0.9018
H 1.0488 -1.8680 -1.8850
H 0.8570 1.4425 0.8685
H 0.3279 0.5570 2.3044
H -0.1016 0.0317 -1.6967
H -0.4548 -1.2874 0.9647
C -1.2910 1.3436 1.0355
H -2.5393 1.1651 -0.7619
C 1.8040 -1.7384 -1.1198
H -2.0277 0.7466 1.5785
C 0.0756 -0.5126 0.4020
H -1.0240 2.0196 -0.9905
C 1.4515 -1.0449 0.1161
C -1.4898 1.1802 -0.4738
C 0.0983 0.7590 1.2584
C -0.7555 -0.1289 -0.8408
SMILES: C1CCC([C@H]2CO2)C1

12
C3H4BNO3
O 0.0414 0.7796 -1.0722
H 0.3223 0.5592 -3.1176
O -0.3983 1.7418 1.5547
O -0.2364 -0.5225 2.3993
C 0.0199 -0.1226 -0.0462
C 0.2674 0.0358 -2.1823
N 0.2130 -1.3466 -0.4409
C 0.3734 -1.2605 -1.8116
H -0.3899 -0.1762 3.2786
H -0.5410 2.0370 2.4541
H 0.5504 -2.1265 -2.4223
B -0.2221 0.4013 1.4063
SMILES: OB(O)c1ncco1

47
C15H24N4O2S2
C -1.7673 1.4187 -2.9772
C 0.9817 -1.3003 1.1171
H -2.1147 3.1697 3.6686
C -0.2728 -0.1968 2.7843
H -1.3034 1.1682 -0.8811
C 0.9034 0.0012 -2.4850
H -3.4476 1.0739 3.3505
H -2.1816 0.8132 -3.7857
H 1.4320 -0.3755 0.7670
C -0.2094 2.2805 3.1707
H 0.1216 1.2975 1.2893
H 1.4379 1.0847 2.4388
N 1.3231 -4.7141 -0.0613
N 0.1677 -1.4008 2.0889
H 2.5672 -4.6741 -1.7451
H 1.2811 0.6069 -1.6601
H 0.2742 0.2603 -4.5116
H 1.7255 -1.6171 -3.5446
C -1.7955 -0.1313 2.6681
O 3.9627 -2.2512 -2.4352
H 0.2976 -3.9043 1.5230
H -2.6478 0.1719 -1.4332
C 2.0779 -4.1107 -0.9702
N 1.9391 -0.9530 -2.8131
H -2.4594 2.2445 -2.7979
H 0.2431 3.2180 2.8460
C 0.3506 1.1235 2.3468
C 0.6208 0.8888 -3.6871
C -1.7280 2.3523 3.0587
H -0.5226 2.6068 -4.2693
C -0.4091 1.9738 -3.3890
C -1.6760 0.5727 -1.7187
C -2.3647 1.0310 3.4735
H -0.0290 -0.3611 3.8401
N 0.9030 -3.7212 0.7409
S -0.6071 -0.8727 -1.9278
H -2.0501 -0.0115 1.6095
O 3.2912 -0.4412 -0.8423
H -2.1734 0.8580 4.5367
H -2.2192 -1.0813 2.9937
H -2.0011 2.5724 2.0217
H 1.5669 1.3417 -3.9886
H 0.0684 2.1425 4.2198
C 1.3578 -2.5069 0.3904
H -0.0270 2.6169 -2.5900
S 2.9752 -1.5439 -1.6927
C 2.1371 -2.7208 -0.7373
SMILES: O=S(=O)(N[C@H]1CCCCS1)c1cn[nH]c1/C=N/C1CCCCC1